Proton affinities, calculated (isolated molecules, 298.15 K, from a machine-learned potential, ±0.5 kcal/mol)

CC#CC=C(O)C[Si](C)(C)C

| ion formed | atom | proton affinity (kcal/mol) |
| --- | --- | --- |
| CC#CC=C([OH2+])C[Si](C)(C)C | O | 190.9 |

O=C(Nc1ccccn1)NC1CSCN1

| ion formed | atom | proton affinity (kcal/mol) |
| --- | --- | --- |
| O=C(Nc1cccc[nH+]1)NC1CSCN1 | N | 235.8 |
| O=C(Nc1ccccn1)NC1CSC[NH2+]1 | N | 230.6 |
| [OH+]=C(Nc1ccccn1)NC1CSCN1 | O | 229.0 |
| O=C(Nc1ccccn1)NC1C[SH+]CN1 | S | 206.9 |

C#Cc1ccncc1CN

| ion formed | atom | proton affinity (kcal/mol) |
| --- | --- | --- |
| C#Cc1cc[nH+]cc1CN | N | 228.2 |
| C#Cc1ccncc1C[NH3+] | N | 219.5 |